# Computed vibrations (gas phase, harmonic)

## O=C(O[C@H]1CNC[C@H]2COCC[C@@H]21)c1cccnc1, C14H18N2O3

Frequencies (harmonic, cm-1): 26, 33, 52, 67, 112, 142, 162, 172, 199, 239, 283, 309, 335, 363, 376, 396, 409, 425, 434, 459, 492, 498, 550, 592, 623, 636, 716, 720, 752, 774, 816, 846, 866, 884, 899, 916, 961, 969, 987, 996, 1004, 1013, 1016, 1035, 1043, 1055, 1064, 1089, 1113, 1127, 1143, 1149, 1154, 1170, 1181, 1200, 1216, 1217, 1225, 1270, 1273, 1296, 1307, 1319, 1321, 1337, 1345, 1357, 1360, 1379, 1382, 1386, 1403, 1410, 1420, 1426, 1452, 1486, 1487, 1496, 1501, 1503, 1511, 1515, 1622, 1641, 1773, 2965, 2977, 2983, 3005, 3020, 3031, 3035, 3065, 3083, 3091, 3096, 3112, 3113, 3177, 3200, 3204, 3217, 3521
Zero-point energy: 196.7 kcal/mol
Entropy at 298.15 K (vibrations below 60 cm^-1 counted as 60): 530.8 J/(mol K)
Rotational constants (GHz): 0.783, 0.188, 0.164

## O=C(O[C@H]1CNC[C@@H]2COCC[C@H]21)c1cccnc1, C14H18N2O3

Frequencies (harmonic, cm-1): 26, 32, 46, 65, 84, 109, 151, 175, 199, 256, 276, 298, 317, 332, 369, 396, 402, 423, 434, 482, 494, 544, 590, 625, 648, 712, 716, 727, 754, 773, 802, 846, 866, 882, 897, 917, 922, 949, 961, 990, 996, 1004, 1017, 1030, 1043, 1054, 1057, 1068, 1100, 1127, 1130, 1144, 1150, 1160, 1174, 1191, 1217, 1234, 1247, 1265, 1271, 1302, 1312, 1323, 1325, 1325, 1352, 1356, 1359, 1370, 1382, 1391, 1402, 1404, 1412, 1425, 1452, 1482, 1493, 1495, 1502, 1512, 1514, 1520, 1622, 1641, 1775, 2992, 2995, 3011, 3016, 3030, 3038, 3047, 3075, 3081, 3085, 3094, 3110, 3115, 3177, 3196, 3204, 3217, 3519
Zero-point energy: 196.7 kcal/mol
Entropy at 298.15 K (vibrations below 60 cm^-1 counted as 60): 534.8 J/(mol K)
Rotational constants (GHz): 0.682, 0.219, 0.198

## FC(F)[C@@H]1N[C@@H]1C(F)F, C4H5F4N

Frequencies (harmonic, cm-1): 48, 58, 134, 201, 242, 302, 383, 437, 508, 590, 634, 713, 840, 913, 946, 996, 1045, 1101, 1108, 1124, 1143, 1166, 1214, 1253, 1268, 1350, 1383, 1393, 1428, 1465, 1532, 3098, 3156, 3163, 3172, 3548
Zero-point energy: 61.5 kcal/mol
Entropy at 298.15 K (vibrations below 60 cm^-1 counted as 60): 384.2 J/(mol K)
Rotational constants (GHz): 3.147, 0.999, 0.878

## O=[N+]([O-])c1ccc(COCOCC2CC2)cc1, C12H15NO4

Frequencies (harmonic, cm-1): 10, 13, 39, 54, 61, 85, 124, 137, 166, 237, 244, 260, 285, 322, 366, 417, 431, 454, 471, 487, 531, 618, 639, 683, 696, 751, 782, 819, 825, 850, 851, 864, 875, 920, 932, 984, 985, 1002, 1004, 1024, 1035, 1047, 1051, 1078, 1103, 1121, 1134, 1148, 1164, 1183, 1196, 1204, 1222, 1230, 1237, 1273, 1313, 1327, 1345, 1349, 1376, 1386, 1410, 1433, 1442, 1456, 1476, 1493, 1511, 1517, 1520, 1537, 1584, 1653, 1656, 2990, 3014, 3028, 3061, 3086, 3089, 3142, 3147, 3180, 3185, 3220, 3229, 3235, 3236, 3242
Zero-point energy: 163.8 kcal/mol
Entropy at 298.15 K (vibrations below 60 cm^-1 counted as 60): 538.4 J/(mol K)
Rotational constants (GHz): 0.928, 0.205, 0.189

## NS(=O)(=O)CCCl, C2H6ClNO2S

Frequencies (harmonic, cm-1): 74, 103, 143, 232, 251, 318, 365, 426, 497, 548, 646, 756, 770, 803, 913, 1000, 1073, 1094, 1147, 1188, 1256, 1302, 1347, 1418, 1460, 1504, 1595, 3082, 3108, 3144, 3178, 3536, 3648
Zero-point energy: 59.9 kcal/mol
Entropy at 298.15 K (vibrations below 60 cm^-1 counted as 60): 375.7 J/(mol K)
Rotational constants (GHz): 4.345, 0.847, 0.836

## NCc1ncc(C(=O)OC=O)n1C(=O)n1nnc(S(N)(=O)=O)n1, C8H8N8O6S

Frequencies (harmonic, cm-1): 21, 22, 39, 49, 53, 66, 79, 99, 110, 126, 136, 156, 168, 196, 219, 241, 255, 288, 298, 302, 314, 320, 374, 394, 419, 430, 469, 496, 504, 530, 558, 596, 622, 635, 666, 680, 710, 722, 755, 766, 773, 849, 863, 901, 913, 926, 965, 1005, 1015, 1028, 1041, 1068, 1080, 1089, 1146, 1178, 1188, 1202, 1214, 1254, 1288, 1300, 1320, 1336, 1382, 1393, 1402, 1413, 1446, 1446, 1497, 1504, 1548, 1596, 1597, 1663, 1782, 1847, 1862, 3059, 3114, 3122, 3275, 3514, 3542, 3604, 3660
Zero-point energy: 128.8 kcal/mol
Entropy at 298.15 K (vibrations below 60 cm^-1 counted as 60): 639.8 J/(mol K)
Rotational constants (GHz): 0.323, 0.213, 0.157